Proton affinity by substituent (calculated, gas phase, 298.15 K, ±0.6 kcal/mol):

substituent: molecule, product, proton affinity (kcal/mol)
fluoro: N#Cc1ccc(C(O)CC(=O)CF)cc1, N#Cc1ccc(C(O)CC(=[OH+])CF)cc1, 196.6
difluoromethyl: N#Cc1ccc(C(O)CC(=O)CC(F)F)cc1, N#Cc1ccc(C(O)CC(=[OH+])CC(F)F)cc1, 199.4
bromo: N#Cc1ccc(C(O)CC(=O)CBr)cc1, N#Cc1ccc(C(O)CC(=[OH+])CBr)cc1, 199.6
mercapto: N#Cc1ccc(C(O)CC(=O)CS)cc1, N#Cc1ccc(C(O)CC(=[OH+])CS)cc1, 201.5
isopropenyl: C=C(C)CC(=O)CC(O)c1ccc(C#N)cc1, C=C(C)CC(=[OH+])CC(O)c1ccc(C#N)cc1, 205.5

cyano: N#Cc1cc(C#N)on1, N#Cc1cc(C#N)o[nH+]1, 175.3
carboxy: N#Cc1cc(C(=O)O)no1, N#Cc1cc(C(=O)O)[nH+]o1, 186.8
bromo: N#Cc1cc(Br)no1, N#Cc1cc(Br)[nH+]o1, 187.4
isopropyl: CC(C)c1cc(C#N)on1, CC(C)c1cc(C#N)o[nH+]1, 198.1
aminomethyl: N#Cc1cc(CN)no1, N#Cc1cc(CN)[nH+]o1, 201.6

acetamido: CC(=O)Nc1cccc(C(=O)CC(=O)O)c1, CC(=O)Nc1cccc(C(=[OH+])CC(=O)O)c1, 205.8
chloro: O=C(O)CC(=O)c1cccc(Cl)c1, O=C(O)CC(=[OH+])c1cccc(Cl)c1, 209.3
ethynyl: C#Cc1cccc(C(=O)CC(=O)O)c1, C#Cc1cccc(C(=[OH+])CC(=O)O)c1, 211.0
methylthio: CSc1cccc(C(=O)CC(=O)O)c1, CSc1cccc(C(=[OH+])CC(=O)O)c1, 212.9
methoxy: COc1cccc(C(=O)CC(=O)O)c1, COc1cccc(C(=[OH+])CC(=O)O)c1, 213.4